Calculated positions (Å) and forces (eV/Å, ±0.009), distorted molecules. Atoms in the order of the SMILES, hydrogens last

CCC/N=C/C(=O)OC

Energy above the relaxed shape: 0.950 eV

atom x y z Fx Fy Fz
C1 1.593 1.954 0.970 1.644 1.652 2.395
C2 0.988 2.451 -0.266 -0.103 0.753 -2.476
C3 -0.399 1.831 -0.440 -2.326 4.268 -0.306
N4 -0.421 0.468 -0.638 -0.711 -3.606 2.412
C5 -1.032 -0.231 0.289 0.070 0.864 -1.421
C6 -1.131 -1.750 0.242 2.684 2.560 -2.443
O7 -1.729 -2.380 1.011 -2.671 -1.974 2.996
O8 -0.371 -2.284 -0.707 -0.144 0.096 -1.176
C9 -0.449 -3.733 -0.792 4.521 1.642 1.978
H10 1.750 0.905 1.016 -0.281 -0.958 0.025
H11 2.594 2.393 1.117 -0.103 -0.172 -0.297
H12 1.087 2.341 1.892 -0.104 -0.698 -0.798
H13 1.604 2.177 -1.187 -0.651 0.236 1.203
H14 0.935 3.593 -0.282 -0.211 -1.542 0.104
H15 -1.093 2.240 0.400 1.054 -0.925 -0.722
H16 -0.903 2.272 -1.348 0.700 -0.237 0.552
H17 -1.641 0.236 1.114 0.775 -0.370 -0.639
H18 0.269 -3.981 -1.594 -0.799 -0.077 0.353
H19 -0.012 -4.029 0.207 -0.652 -0.481 -1.215
H20 -1.409 -4.043 -0.888 -2.693 -1.031 -0.522

O=C1OC[C@H](C2CCC2)[C@@H]1CF

Energy above the relaxed shape: 2.260 eV

atom x y z Fx Fy Fz
O1 2.512 -0.003 2.512 -0.040 0.007 -0.014
C2 1.444 0.328 2.084 0.090 0.012 0.009
O3 0.279 0.012 2.690 -0.031 -0.027 0.015
C4 -0.822 0.552 1.935 -0.032 0.072 0.045
C5 -0.293 0.732 0.511 -0.091 -0.042 0.295
C6 -0.431 -0.553 -0.286 -1.478 0.818 2.944
C7 -1.864 -1.072 -0.550 -1.798 -1.141 1.621
C8 -1.396 -1.516 -1.953 -3.387 -1.037 -0.164
C9 -0.506 -0.440 -1.704 10.202 -1.995 -4.755
C10 1.153 1.126 0.824 -0.008 -0.008 -0.002
C11 2.208 0.892 -0.225 0.022 -0.010 -0.041
F12 1.936 1.691 -1.328 -0.019 0.007 0.025
H13 -1.644 -0.156 2.006 0.026 0.014 0.002
H14 -1.118 1.500 2.387 0.004 -0.015 0.004
H15 -0.827 1.530 -0.004 -0.013 -0.003 0.005
H16 0.168 -1.349 0.168 0.137 0.019 -0.542
H17 -2.271 -1.827 0.119 -0.158 -0.063 0.156
H18 -2.565 -0.238 -0.618 0.025 -0.019 0.007
H19 -2.083 -1.378 -2.785 -0.193 -0.163 0.101
H20 -1.052 -2.549 -1.943 0.485 0.310 0.001
H21 0.752 -0.836 -2.212 -2.769 1.188 0.936
H22 -0.464 0.449 -2.224 -0.935 2.087 -0.621
H23 1.184 2.182 1.112 -0.016 0.002 0.003
H24 2.224 -0.144 -0.559 -0.031 -0.020 -0.034
H25 3.189 1.158 0.158 0.009 0.006 0.004

C=C=CC(C)C

Energy above the relaxed shape: 0.259 eV

atom x y z Fx Fy Fz
C1 -2.512 -1.119 -0.767 0.078 0.053 0.026
C2 -1.474 -0.908 0.002 1.525 -0.238 1.668
C3 -0.423 -0.745 0.835 -2.010 3.351 -5.069
C4 0.552 0.436 0.594 -0.145 -0.755 0.602
C5 1.962 -0.135 0.460 0.057 0.057 -0.032
C6 0.213 1.335 -0.584 -0.216 -0.245 0.062
H7 -3.473 -0.678 -0.537 0.002 0.025 -0.016
H8 -2.437 -1.742 -1.648 0.009 0.020 -0.027
H9 -0.257 -1.374 1.592 0.610 -2.311 2.781
H10 0.520 1.035 1.509 0.036 0.052 -0.011
H11 2.208 -0.785 1.298 0.012 0.003 0.007
H12 2.046 -0.721 -0.457 -0.006 0.003 0.010
H13 2.700 0.666 0.422 0.030 -0.002 -0.010
H14 -0.781 1.768 -0.480 -0.003 0.009 -0.011
H15 0.937 2.145 -0.662 0.021 -0.024 0.044
H16 0.233 0.768 -1.514 0.000 0.002 -0.023

[SiH3]c1ccc(Br)o1

Energy above the relaxed shape: 2.451 eV

atom x y z Fx Fy Fz
Si1 0.596 -0.578 2.070 1.827 -3.401 -4.434
C2 0.182 -0.012 0.260 -1.573 -8.690 5.511
C3 0.356 1.006 -0.404 0.894 10.033 -5.160
C4 -0.365 0.783 -1.713 3.711 9.954 -0.844
C5 -0.917 -0.329 -1.622 -2.174 -5.701 -2.058
Br6 -1.661 -1.402 -3.009 -0.037 0.467 0.648
O7 -0.583 -0.962 -0.532 0.447 -1.048 3.046
H8 1.229 0.466 2.551 1.946 3.442 1.747
H9 1.670 -1.779 2.040 -1.344 1.274 -0.039
H10 -0.471 -0.942 2.812 -2.456 -0.759 1.454
H11 0.779 2.114 -0.084 -0.912 -3.410 -0.837
H12 -0.361 1.664 -2.455 -0.331 -2.161 0.968

O=C(O)[C@H]1CCCC1=O

Energy above the relaxed shape: 0.257 eV

atom x y z Fx Fy Fz
O1 -1.379 2.349 1.034 0.646 -0.175 -0.964
C2 -0.496 2.051 0.248 -1.290 -1.107 2.973
O3 -0.015 2.876 -0.620 0.908 0.500 -1.483
C4 0.182 0.669 0.390 -0.112 0.880 -0.568
C5 -0.657 -0.422 1.022 0.361 -0.169 0.147
C6 0.022 -1.705 0.484 -1.300 0.280 -0.186
C7 0.367 -1.390 -0.967 -3.007 1.751 0.481
C8 0.635 0.101 -0.943 0.130 -0.402 0.186
O9 1.144 0.752 -1.828 0.037 0.241 -0.181
H10 0.609 2.366 -1.186 -0.105 0.339 -0.045
H11 1.112 0.839 0.953 -0.161 0.002 0.000
H12 -0.699 -0.351 2.109 0.210 -0.098 -0.091
H13 -1.688 -0.338 0.696 -0.138 -0.037 -0.286
H14 0.894 -1.922 1.047 0.975 -0.098 0.495
H15 -0.635 -2.551 0.593 -0.193 -0.357 -0.076
H16 1.150 -1.892 -1.372 2.265 -1.534 -1.163
H17 -0.520 -1.508 -1.658 0.774 -0.016 0.760

CSCN(C=O)CN

Energy above the relaxed shape: 0.573 eV

atom x y z Fx Fy Fz
C1 -0.853 -2.541 -0.164 -0.008 0.014 -0.013
S2 0.712 -2.101 0.604 0.004 -0.004 0.010
C3 1.075 -0.606 -0.351 0.018 0.005 0.009
N4 0.131 0.463 -0.168 -0.145 -0.047 0.078
C5 -0.707 0.840 -1.164 0.021 -0.026 -0.025
O6 -1.509 1.749 -1.074 -0.018 0.034 0.017
C7 0.060 1.179 1.109 1.566 0.520 -0.102
N8 0.767 2.488 1.087 -10.509 0.283 1.286
H9 -0.717 -2.778 -1.218 0.004 0.000 -0.003
H10 -1.576 -1.735 -0.053 0.002 -0.006 0.002
H11 -1.224 -3.422 0.353 -0.003 -0.006 0.006
H12 1.116 -0.856 -1.411 -0.002 0.002 -0.001
H13 2.072 -0.297 -0.035 -0.010 0.001 -0.005
H14 -0.586 0.243 -2.082 0.002 0.008 0.015
H15 0.547 0.548 1.849 -0.094 -0.104 -0.002
H16 -0.990 1.277 1.369 0.147 0.435 -0.004
H17 0.170 3.086 0.452 1.518 -0.675 0.946
H18 1.628 2.462 0.867 7.503 -0.432 -2.214

C=C[C@H](N/C=C/C#N)c1cccs1

Energy above the relaxed shape: 6.426 eV

atom x y z Fx Fy Fz
C1 1.562 2.471 -1.178 -3.701 0.439 2.700
C2 0.388 2.323 -0.377 4.659 3.767 -0.067
C3 -0.104 1.008 0.014 -6.411 -0.499 -0.346
N4 -0.127 0.833 1.456 -2.912 -3.239 -0.313
C5 -0.837 -0.284 2.170 3.789 5.652 -1.045
C6 -1.764 -0.922 1.576 -7.109 -2.501 -2.551
C7 -2.812 -1.659 2.421 8.771 10.738 -10.598
N8 -3.186 -2.404 3.078 -6.358 -10.460 9.581
C9 0.141 -0.267 -0.840 -2.458 7.887 3.170
C10 1.064 -1.030 -0.454 2.159 -4.188 -2.167
C11 1.212 -1.871 -1.564 6.037 -7.137 0.144
C12 0.537 -1.862 -2.707 -1.437 9.620 10.208
S13 -0.517 -0.305 -2.308 -0.832 -2.138 -3.928
H14 1.898 1.576 -1.628 0.701 -0.556 -0.615
H15 2.063 3.434 -1.295 -0.334 -0.441 -0.218
H16 0.035 3.310 0.281 0.638 -2.933 -1.886
H17 -1.299 1.224 -0.249 2.067 -0.642 0.757
H18 0.635 1.088 1.954 3.008 1.061 1.344
H19 -0.638 -0.182 3.216 -0.017 -0.603 0.382
H20 -2.175 -0.738 0.480 1.531 -0.402 2.396
H21 1.563 -1.051 0.431 1.292 -0.043 2.090
H22 2.099 -2.818 -1.508 -2.531 2.644 -0.054
H23 0.493 -2.375 -3.444 -0.552 -6.024 -8.985

O=C(O)C[C@H](c1ccccc1)c1ccncc1

Energy above the relaxed shape: 1.860 eV

atom x y z Fx Fy Fz
O1 -0.290 -0.168 3.485 -0.973 -3.357 -0.411
C2 -0.783 -1.131 2.853 0.725 7.557 -3.511
O3 -1.144 -2.273 3.199 -0.446 -3.315 2.011
C4 -1.214 -0.863 1.365 0.009 -0.524 -1.063
C5 -0.380 0.220 0.696 1.364 2.658 -0.230
C6 -0.901 0.755 -0.668 1.266 -0.754 2.884
C7 -0.467 1.994 -1.100 -2.612 -0.166 -2.395
C8 -1.005 2.506 -2.335 2.639 1.297 1.366
C9 -1.775 1.732 -3.129 -0.683 -2.330 1.352
C10 -2.149 0.466 -2.587 -1.492 -0.858 -2.804
C11 -1.741 -0.053 -1.368 0.395 3.972 -3.097
C12 1.141 -0.181 0.473 -2.266 -0.019 0.893
C13 1.474 -1.102 -0.518 -1.286 0.490 0.438
C14 2.776 -1.537 -0.517 1.025 -0.387 -2.370
N15 3.755 -1.040 0.208 0.082 0.122 2.531
C16 3.376 -0.249 1.274 0.835 -0.474 -1.931
C17 2.107 0.229 1.392 -1.451 1.462 1.678
H18 -0.898 -2.334 4.122 -0.009 -0.581 0.862
H19 -1.095 -1.779 0.710 -0.375 0.605 1.116
H20 -2.297 -0.520 1.291 1.165 -0.645 0.502
H21 -0.458 1.162 1.345 0.606 -1.441 -0.471
H22 0.048 2.632 -0.465 1.219 0.902 0.975
H23 -0.637 3.487 -2.702 -0.418 -0.638 0.427
H24 -2.085 2.032 -4.096 -0.362 0.183 -0.639
H25 -2.787 -0.174 -3.276 0.741 0.762 1.068
H26 -2.038 -0.951 -1.060 -1.134 -3.359 1.172
H27 0.724 -1.421 -1.266 0.644 0.027 0.603
H28 3.110 -2.217 -1.322 -0.238 0.267 0.519
H29 4.139 0.058 1.957 0.460 0.052 0.120
H30 1.811 0.957 2.248 0.571 -1.513 -1.599